# Enthalpies of homolysis, computed (gas phase, 298.15 K, machine-learned potential, ±2 kJ/mol)

## Cc1ccc(PCC=O)cc1

bond: radicals formed; enthalpy of homolysis (kJ/mol)
- C-H: Cc1[c]cc(PCC=O)cc1 + hydrogen atom ([H]); 471
- C-H: Cc1c[c]c(PCC=O)cc1 + hydrogen atom ([H]); 469
- C-C: methyl radical ([CH3]) + O=CCPc1cc[c]cc1; 434
- C-H: [CH2]c1ccc(PCC=O)cc1 + hydrogen atom ([H]); 378
- C-H: Cc1ccc(PC[C]=O)cc1 + hydrogen atom ([H]); 373
- C-H: Cc1ccc(P[CH]C=O)cc1 + hydrogen atom ([H]); 371
- C-P: Cc1cc[c]cc1 + O=CC[PH]; 358
- C-C: [CH2]Pc1ccc(C)cc1 + formyl radical ([CH]=O); 334
- P-H: Cc1ccc([P]CC=O)cc1 + hydrogen atom ([H]); 321
- C-P: Cc1ccc([PH])cc1 + [CH2]C=O; 257

## N=CCF

- C-F: [CH2]C=N + fluorine atom ([F]); 421
- C-H: N=[C]CF + hydrogen atom ([H]); 406
- N-H: [N]=CCF + hydrogen atom ([H]); 383
- C-C: [CH]=N + [CH2]F; 374
- C-H: N=C[CH]F + hydrogen atom ([H]); 370

## C=NCS(C)(=O)=O

- C-H: [CH2]S(=O)(=O)CN=C + hydrogen atom ([H]); 438
- C-H: [CH]=NCS(C)(=O)=O + hydrogen atom ([H]); 416
- C-H: C=N[CH]S(C)(=O)=O + hydrogen atom ([H]); 384
- C-N: C=[N] + [CH2]S(C)(=O)=O; 315
- C-S: C=NC[S](=O)=O + methyl radical ([CH3]); 306
- C-S: [CH2]N=C + C[S](=O)=O; 246

## Cc1ccc(C(O)C(O)CC2CO2)cc1

- C-H: Cc1[c]cc(C(O)C(O)CC2CO2)cc1 + hydrogen atom ([H]); 471
- C-H: Cc1c[c]c(C(O)C(O)CC2CO2)cc1 + hydrogen atom ([H]); 469
- O-H: Cc1ccc(C(O)C([O])CC2CO2)cc1 + hydrogen atom ([H]); 448
- O-H: Cc1ccc(C([O])C(O)CC2CO2)cc1 + hydrogen atom ([H]); 446
- C-H: Cc1ccc(C(O)C(O)CC2[CH]O2)cc1 + hydrogen atom ([H]); 437
- C-C: methyl radical ([CH3]) + OC(CC1CO1)C(O)c1cc[c]cc1; 432
- C-H: Cc1ccc(C(O)C(O)C[C]2CO2)cc1 + hydrogen atom ([H]); 430
- C-C: Cc1cc[c]cc1 + O[CH]C(O)CC1CO1; 421
- C-H: Cc1ccc(C(O)C(O)[CH]C2CO2)cc1 + hydrogen atom ([H]); 415
- C-C: [CH2]C(O)C(O)c1ccc(C)cc1 + [CH]1CO1; 413
- C-O: Cc1ccc(C(O)[CH]CC2CO2)cc1 + hydroxyl radical ([OH]); 413
- C-H: Cc1ccc(C(O)[C](O)CC2CO2)cc1 + hydrogen atom ([H]); 396
- C-H: [CH2]c1ccc(C(O)C(O)CC2CO2)cc1 + hydrogen atom ([H]); 374
- C-O: Cc1ccc([CH]C(O)CC2CO2)cc1 + hydroxyl radical ([OH]); 369
- C-C: Cc1ccc(C(O)[CH]O)cc1 + [CH2]C1CO1; 364
- C-H: Cc1ccc([C](O)C(O)CC2CO2)cc1 + hydrogen atom ([H]); 350
- C-C: Cc1ccc([CH]O)cc1 + O[CH]CC1CO1; 306

## N#Cc1cnc(C#N)cn1

- C-C: [C]#N + N#Cc1cn[c]cn1; 517
- C-H: N#Cc1[c]nc(C#N)cn1 + hydrogen atom ([H]); 459

## C=Cc1ncn(CO)n1

- C-C: vinyl radical ([CH]=C) + OCn1cn[c]n1; 521
- C-H: C=Cc1n[c]n(CO)n1 + hydrogen atom ([H]); 495
- C-H: [CH]=Cc1ncn(CO)n1 + hydrogen atom ([H]); 472
- C-H: C=[C]c1ncn(CO)n1 + hydrogen atom ([H]); 459
- O-H: C=Cc1ncn(C[O])n1 + hydrogen atom ([H]); 450
- C-H: C=Cc1ncn([CH]O)n1 + hydrogen atom ([H]); 387
- C-O: [CH2]n1cnc(C=C)n1 + hydroxyl radical ([OH]); 382
- C-N: C=CC1=N[N]C=N1 + [CH2]O; 371

## CSc1nc(C#N)cs1

- C-C: CSc1n[c]cs1 + [C]#N; 557
- C-H: CSc1nc(C#N)[c]s1 + hydrogen atom ([H]); 501
- C-H: [CH2]Sc1nc(C#N)cs1 + hydrogen atom ([H]); 402
- C-S: C[S] + N#Cc1cs[c]n1; 371
- C-S: methyl radical ([CH3]) + N#Cc1csc([S])n1; 296